A distorted molecule, computed positions (Å), displacements from the relaxed shape (Å), forces (eV/Å, ±0.009) and work on the way back, half of force times distance (eV). Atoms in the order of the SMILES, hydrogens last

# CC(=O)C[C@@](O)(C#N)[Si](C)(C)C

C1: at (0.005, 2.522, 2.894); moved by (-0.004, 0.007, -0.063); force (0.584, 1.022, 2.956); work (0.091)
C2: at (0.303, 2.257, 1.504); moved by (-0.003, 0.037, -0.011); force (-2.050, -3.983, 0.587); work (0.074)
O3: at (0.916, 2.980, 0.827); moved by (0.000, -0.020, 0.015); force (2.388, 2.887, -2.561); work (0.048)
C4: at (-0.247, 0.896, 0.915); moved by (-0.044, -0.002, -0.056); force (2.527, 0.717, 1.792); work (0.106)
C5: at (0.542, 0.495, -0.325); moved by (0.049, 0.036, -0.005); force (-0.503, -1.837, 0.430); work (0.046)
O6: at (0.309, 1.411, -1.329); moved by (-0.020, -0.007, 0.026); force (0.700, 1.508, -0.711); work (0.022)
C7: at (1.993, 0.235, -0.016); moved by (0.073, 0.017, 0.018); force (-4.531, 1.437, -0.832); work (0.161)
N8: at (3.052, -0.084, 0.208); moved by (0.033, -0.027, 0.006); force (3.588, -1.044, 0.752); work (-0.076)
Si9: at (-0.158, -1.207, -1.031); moved by (0.074, -0.028, -0.003); force (-1.708, 0.774, 0.839); work (0.075)
C10: at (-0.047, -2.533, 0.285); moved by (-0.012, -0.033, 0.012); force (2.499, 0.832, -1.072); work (0.035)
C11: at (0.727, -1.545, -2.582); moved by (-0.014, 0.029, -0.023); force (0.785, -3.599, 0.685); work (0.066)
C12: at (-2.029, -0.864, -1.350); moved by (-0.004, -0.012, 0.057); force (0.413, -0.398, -2.730); work (0.076)
H13: at (0.312, 3.551, 3.195); moved by (0.066, 0.002, 0.012); force (-0.580, -0.545, -0.553); work (0.023)
H14: at (0.604, 1.915, 3.616); moved by (-0.012, 0.059, 0.037); force (-0.425, -0.112, -0.880); work (0.017)
H15: at (-1.038, 2.333, 3.127); moved by (-0.002, 0.029, -0.056); force (-0.141, 0.055, 0.035); work (0.000)
H16: at (-1.281, 1.043, 0.801); moved by (-0.009, 0.020, 0.029); force (-1.399, -0.033, -0.787); work (0.005)
H17: at (-0.121, 0.159, 1.712); moved by (-0.012, 0.027, -0.031); force (-0.029, -0.105, 0.004); work (0.001)
H18: at (0.651, 2.261, -0.976); moved by (-0.012, 0.007, 0.023); force (-0.317, -0.426, -0.425); work (0.004)
H19: at (-0.641, -2.260, 1.114); moved by (-0.003, 0.035, -0.045); force (-0.824, -0.192, 0.855); work (0.021)
H20: at (1.022, -2.625, 0.604); moved by (0.015, -0.032, 0.023); force (-0.789, 0.053, -0.060); work (0.007)
H21: at (-0.281, -3.444, -0.220); moved by (0.071, 0.024, -0.099); force (-0.597, -0.797, 0.143); work (0.038)
H22: at (0.405, -2.522, -3.074); moved by (0.038, -0.041, -0.040); force (0.034, 1.357, 0.500); work (0.037)
H23: at (1.776, -1.767, -2.321); moved by (-0.018, -0.042, 0.000); force (-0.166, 0.388, -0.147); work (0.007)
H24: at (0.681, -0.757, -3.243); moved by (0.012, -0.001, 0.032); force (-0.081, 1.646, -1.537); work (0.026)
H25: at (-2.524, -1.763, -1.936); moved by (-0.065, -0.064, 0.003); force (0.944, 1.673, 1.291); work (0.082)
H26: at (-2.067, 0.031, -2.081); moved by (0.058, 0.000, -0.044); force (-0.105, -1.277, 1.191); work (0.029)
H27: at (-2.603, -0.635, -0.467); moved by (0.010, 0.061, 0.035); force (-0.219, 0.000, 0.236); work (-0.003)

Sum of the work: 1.021 eV. Energy above the relaxed shape: 1.028 eV